**Geometry, calculated (isolated molecules, Å, at the energy minimum)**

19
C5H8N4OS
H 1.234 -1.278 2.130
H -1.793 -0.735 -0.908
H 1.333 -2.215 0.645
N -0.159 1.925 -1.792
C -1.119 -1.437 -0.418
C -0.287 1.491 -0.553
C -0.260 -0.754 0.647
C 0.508 0.384 0.027
O 2.352 1.484 -0.558
N 1.785 0.355 0.032
C 0.644 -1.754 1.350
H 0.035 -2.537 1.800
H 3.291 1.322 -0.440
N -1.263 2.077 0.214
H -0.932 -0.298 1.380
H -1.723 -2.221 0.037
H -0.486 -1.891 -1.181
N -1.893 2.997 -0.442
S -1.266 3.084 -1.971
SMILES: CC(C)/C(=N/O)c1nnsn1

39
C13H18N3O3PS
S 0.831 4.001 1.867
H 2.627 -3.880 2.138
H 2.801 -4.414 -0.689
H -2.415 0.440 -2.672
C -0.240 0.053 -0.941
H -0.593 -0.420 2.073
P 2.289 -2.306 0.357
H -1.472 3.216 2.074
C -0.469 2.875 1.880
C -1.420 0.455 -3.113
H 0.891 -3.606 1.878
H 0.597 0.968 -2.603
N -2.381 -0.525 -0.288
C 1.868 -3.126 1.929
H -0.766 3.048 -2.557
H 0.047 2.802 -1.006
C -0.999 0.441 1.539
H -1.177 -0.555 -3.439
H 3.755 2.306 1.136
C -4.454 -1.083 0.370
H 1.037 -4.181 -0.582
H -1.442 1.106 -3.987
C 1.989 -3.693 -0.790
O 0.804 -1.512 0.247
N 0.817 -0.665 -0.882
H 1.877 -2.401 2.742
H -1.675 2.443 -1.177
C -0.708 2.403 -1.681
N -5.479 -1.511 0.038
C -0.381 0.978 -2.121
C -0.054 1.604 1.615
C 1.360 1.523 1.408
C -1.284 -0.023 0.130
H 1.992 -3.318 -1.813
O 3.257 3.089 1.387
C 1.954 2.744 1.513
O -3.340 -0.594 0.819
H 1.899 0.613 1.192
H -1.943 0.704 2.010
SMILES: CC(C)C(=N/OP(C)C)/C(Cc1csc(O)c1)=N/OC#N